Bond lengths and angles of O=C(O)[C@H](CO)C[SiH3], computed (gas phase, atoms numbered as in the SMILES, hydrogens last):

{"bond": "O1=C2", "length_angstrom": 1.208}
{"bond": "C2-O3", "length_angstrom": 1.345}
{"bond": "C2-C4", "length_angstrom": 1.508}
{"bond": "C4-C5", "length_angstrom": 1.527}
{"bond": "C5-O6", "length_angstrom": 1.411}
{"bond": "C4-C7", "length_angstrom": 1.539}
{"bond": "C7-Si8", "length_angstrom": 1.875}

{"angle": "O1-C2-O3", "value_degrees": 122.1}
{"angle": "O1-C2-C4", "value_degrees": 125.5}
{"angle": "O3-C2-C4", "value_degrees": 112.4}
{"angle": "C2-C4-C5", "value_degrees": 109.6}
{"angle": "C2-C4-C7", "value_degrees": 109.2}
{"angle": "C5-C4-C7", "value_degrees": 112.9}
{"angle": "C4-C5-O6", "value_degrees": 112.7}
{"angle": "C4-C7-Si8", "value_degrees": 114.4}